Calculated proton affinities (gas phase, 298.15 K, machine-learned potential, ±2 kJ/mol):

CCCNC(=O)OCC=O:

ion formed,atom,proton affinity (kJ/mol)
CCCNC(=[OH+])OCC=O,O,881
CCCNC(=O)[OH+]CC=O,O,783

CC(C)(C)CC=Cc1cccc(S)c1:

ion formed,atom,proton affinity (kJ/mol)
CC(C)(C)CC=Cc1cccc([SH2+])c1,S,805

C#CC1CC(C=O)CCC1=O:

ion formed,atom,proton affinity (kJ/mol)
C#CC1CC(C=O)CCC1=[OH+],O,848
C#CC1CC(C=[OH+])CCC1=O,O,778

NCCOC(=O)CC(F)(F)F:

ion formed,atom,proton affinity (kJ/mol)
[NH3+]CCOC(=O)CC(F)(F)F,N,921